Reaction thermochemistry, computed (gas phase, 298.15 K, machine-learned potential, ±2 kJ/mol)

reaction	type	reaction enthalpy (kJ/mol)
CSCC(N)(O)F + hydrogen peroxide (OO) → CS(=O)CC(N)(O)F + water (O)	oxidation of the sulfur atom with hydrogen peroxide	-216.0
CSCC(N)(O)F + methane (C) → CCSC + NC(O)F	exchange of groups with methane	42.3
C=C(O)CBr + methane (C) → vinyl alcohol (C=CO) + bromoethane (CCBr)	exchange of groups with methane	24.0
C=C(O)CBr + water (O) → OCC(O)CBr	addition of water to the C=C bond	-29.1
Fc1nc(Br)ns1 + hydrogen chloride (Cl) → Fc1nc(Cl)ns1 + hydrogen bromide (Br)	exchange of bromine for chlorine	2.2
CCc1nc(OC)co1 + chlorine (ClCl) → COc1coc(C(C)Cl)n1 + hydrogen chloride (Cl)	chlorination of a saturated carbon	-116.8
CCc1nc(OC)co1 + chlorine (ClCl) → CCc1nc(OCCl)co1 + hydrogen chloride (Cl)	chlorination of a saturated carbon	-128.3